**Tautomers (computed, isolated molecules, 298.15 K, ±0.5 kcal/mol)**

tautomer A: tautomer B; ΔH (A to B) (kcal/mol); ΔG (A to B) (kcal/mol)
- O=C(O)CC(CB(O)O)=C(O)O: O=C(O)CC(CB(O)O)C(=O)O; -18.9; -19.4
- OB(O)CC(C=C(O)O)=C(O)O: O=C(O)CC(CB(O)O)C(=O)O; -44.3; -44.5
- O=C(O)C(C=C(O)O)CB(O)O: O=C(O)CC(CB(O)O)C(=O)O; -23.8; -23.9
- O=C(O)CC(C=C(O)O)=C(O)O: O=C(O)CC(CC(=O)O)C(=O)O; -38.5; -38.9
- OC(O)=CC(C=C(O)O)=C(O)O: O=C(O)CC(CC(=O)O)C(=O)O; -63.4; -63.7
- O=C(O)C(C=C(O)O)C=C(O)O: O=C(O)CC(CC(=O)O)C(=O)O; -47.6; -47.4
- O=C(O)CC(C=C(O)O)C(=O)O: O=C(O)CC(CC(=O)O)C(=O)O; -22.4; -22.7